## Bond lengths and angles (computed, gas phase, atoms numbered as in the SMILES, hydrogens last)

### O=S(=O)(c1nccc2nccnc12)[C@H]1CC[C@H]2OCC[C@@H]21

bond: length (Å)
- O1=S2: 1.433
- S2=O3: 1.433
- S2-C4: 1.799
- C4:N5: 1.306
- N5:C6: 1.362
- C6:C7: 1.368
- C7:C8: 1.411
- C8:N9: 1.364
- N9:C10: 1.309
- C10:C11: 1.423
- C11:N12: 1.308
- N12:C13: 1.358
- S2-C14: 1.776
- C14-C15: 1.562
- C15-C16: 1.557
- C16-C17: 1.510
- C17-O18: 1.406
- O18-C19: 1.447
- C19-C20: 1.555
- C20-C21: 1.513
- C13:C4: 1.422
- C21-C14: 1.522
- C13:C8: 1.407
- C21-C17: 1.510

angle: value (degrees)
- O1-S2-O3: 120.4
- O1-S2-C4: 107.5
- O1-S2-C14: 107.8
- O3-S2-C4: 107.8
- O3-S2-C14: 108.7
- C4-S2-C14: 103.5
- S2-C4-N5: 116.7
- S2-C4-C13: 119.3
- N5-C4-C13: 124.0
- C4-N5-C6: 118.1
- N5-C6-C7: 123.5
- C6-C7-C8: 118.7
- C7-C8-N9: 120.2
- C7-C8-C13: 118.6

### O=S(=O)(c1nccc2nccnc12)[C@H]1CC[C@@H]2OCC[C@H]12

bond: length (Å)
- O1=S2: 1.434
- S2=O3: 1.433
- S2-C4: 1.802
- C4:N5: 1.305
- N5:C6: 1.362
- C6:C7: 1.367
- C7:C8: 1.411
- C8:N9: 1.364
- N9:C10: 1.309
- C10:C11: 1.423
- C11:N12: 1.308
- N12:C13: 1.358
- S2-C14: 1.785
- C14-C15: 1.545
- C15-C16: 1.527
- C16-C17: 1.518
- C17-O18: 1.435
- O18-C19: 1.423
- C19-C20: 1.519
- C20-C21: 1.525
- C13:C4: 1.422
- C21-C14: 1.546
- C13:C8: 1.408
- C21-C17: 1.541

angle: value (degrees)
- O1-S2-O3: 120.2
- O1-S2-C4: 108.1
- O1-S2-C14: 108.6
- O3-S2-C4: 106.7
- O3-S2-C14: 108.6
- C4-S2-C14: 103.3
- S2-C4-N5: 117.0
- S2-C4-C13: 119.2
- N5-C4-C13: 123.8
- C4-N5-C6: 118.2
- N5-C6-C7: 123.5
- C6-C7-C8: 118.6
- C7-C8-N9: 120.1
- C7-C8-C13: 118.6

### CO/C(CC1CC1)=N\CCC#N

bond: length (Å)
- C1-O2: 1.425
- O2-C3: 1.360
- C3-C4: 1.504
- C4-C5: 1.501
- C5-C6: 1.501
- C6-C7: 1.507
- C3=N8: 1.269
- N8-C9: 1.451
- C9-C10: 1.533
- C10-C11: 1.463
- C11#N12: 1.156
- C7-C5: 1.496

angle: value (degrees)
- C1-O2-C3: 118.6
- O2-C3-C4: 117.6
- O2-C3-N8: 121.1
- C4-C3-N8: 121.2
- C3-C4-C5: 113.5
- C4-C5-C6: 118.5
- C4-C5-C7: 119.2
- C6-C5-C7: 60.4
- C5-C6-C7: 59.6
- C6-C7-C5: 60.0
- C3-N8-C9: 117.8
- N8-C9-C10: 108.8
- C9-C10-C11: 111.5
- C10-C11-N12: 178.3

### O=C(O)CC(=O)C(=O)COc1ccccc1

bond: length (Å)
- O1=C2: 1.205
- C2-O3: 1.338
- C2-C4: 1.505
- C4-C5: 1.508
- C5=O6: 1.207
- C5-C7: 1.531
- C7=O8: 1.206
- C7-C9: 1.512
- C9-O10: 1.397
- O10-C11: 1.370
- C11:C12: 1.390
- C12:C13: 1.395
- C13:C14: 1.387
- C14:C15: 1.394
- C15:C16: 1.385
- C16:C11: 1.394

angle: value (degrees)
- O1-C2-O3: 123.6
- O1-C2-C4: 124.2
- O3-C2-C4: 112.2
- C2-C4-C5: 108.9
- C4-C5-O6: 124.0
- C4-C5-C7: 115.6
- O6-C5-C7: 120.4
- C5-C7-O8: 119.7
- C5-C7-C9: 115.5
- O8-C7-C9: 124.8
- C7-C9-O10: 113.0
- C9-O10-C11: 117.7
- O10-C11-C12: 124.5
- O10-C11-C16: 115.1

### CN(C)[C@H]1CC[C@H]2C[C@H](C(F)(F)F)[C@@]2(OCc2ccnnc2)C1

bond: length (Å)
- C1-N2: 1.451
- N2-C3: 1.451
- N2-C4: 1.462
- C4-C5: 1.525
- C5-C6: 1.524
- C6-C7: 1.517
- C7-C8: 1.548
- C8-C9: 1.550
- C9-C10: 1.503
- C10-F11: 1.336
- C10-F12: 1.343
- C10-F13: 1.343
- C9-C14: 1.566
- C14-O15: 1.411
- O15-C16: 1.416
- C16-C17: 1.505
- C17:C18: 1.378
- C18:C19: 1.393
- C19:N20: 1.330
- N20:N21: 1.334
- N21:C22: 1.330
- C14-C23: 1.533
- C23-C4: 1.534
- C14-C7: 1.539
- C22:C17: 1.398

angle: value (degrees)
- C1-N2-C3: 110.3
- C1-N2-C4: 114.6
- C3-N2-C4: 112.7
- N2-C4-C5: 111.4
- N2-C4-C23: 114.7
- C5-C4-C23: 108.6
- C4-C5-C6: 110.3
- C5-C6-C7: 113.1
- C6-C7-C8: 121.9
- C6-C7-C14: 118.5
- C8-C7-C14: 88.2
- C7-C8-C9: 89.0
- C8-C9-C10: 112.7
- C8-C9-C14: 87.1

### CN(C)[C@H]1CC[C@H]2C[C@@H](C(F)(F)F)[C@]2(OCc2ccnnc2)C1

bond: length (Å)
- C1-N2: 1.455
- N2-C3: 1.453
- N2-C4: 1.474
- C4-C5: 1.545
- C5-C6: 1.539
- C6-C7: 1.507
- C7-C8: 1.543
- C8-C9: 1.556
- C9-C10: 1.499
- C10-F11: 1.346
- C10-F12: 1.341
- C10-F13: 1.337
- C9-C14: 1.565
- C14-O15: 1.419
- O15-C16: 1.418
- C16-C17: 1.496
- C17:C18: 1.375
- C18:C19: 1.396
- C19:N20: 1.328
- N20:N21: 1.337
- N21:C22: 1.327
- C14-C23: 1.515
- C23-C4: 1.555
- C14-C7: 1.531
- C22:C17: 1.399

angle: value (degrees)
- C1-N2-C3: 108.4
- C1-N2-C4: 109.8
- C3-N2-C4: 114.5
- N2-C4-C5: 114.3
- N2-C4-C23: 110.3
- C5-C4-C23: 112.0
- C4-C5-C6: 117.0
- C5-C6-C7: 103.7
- C6-C7-C8: 133.8
- C6-C7-C14: 111.4
- C8-C7-C14: 88.8
- C7-C8-C9: 85.3
- C8-C9-C10: 119.1
- C8-C9-C14: 87.1